Calculated deprotonation enthalpies (isolated molecules, 298.15 K, from a machine-learned potential, ±0.5 kcal/mol)

**CCc1cc(Br)cc(NC(C)=O)c1**

ion formed,atom,deprotonation enthalpy (kcal/mol)
CCc1cc(Br)cc([N-]C(C)=O)c1,N,343.1
[CH2-]C(=O)Nc1cc(Br)cc(CC)c1,C,362.7

**Nc1cc(C(F)(F)F)no1**

ion formed,atom,deprotonation enthalpy (kcal/mol)
[NH-]c1cc(C(F)(F)F)no1,N,341.6